**Vibrations (computed, isolated molecules, harmonic)**

FC(F)c1ccc(Oc2ccccc2)o1, C11H8F2O2:

Harmonic vibrations (cm^-1): 23, 34, 42, 76, 127, 168, 220, 283, 324, 378, 409, 417, 494, 513, 567, 582, 618, 645, 681, 700, 754, 771, 802, 823, 836, 842, 874, 910, 981, 985, 1001, 1003, 1019, 1030, 1045, 1097, 1101, 1140, 1171, 1187, 1224, 1240, 1258, 1288, 1325, 1355, 1371, 1389, 1449, 1494, 1528, 1617, 1645, 1652, 1677, 3102, 3187, 3195, 3204, 3211, 3216, 3273, 3285
Zero-point energy: 441.8 kJ/mol
Entropy at 298.15 K (vibrations below 60 cm^-1 counted as 60): 465.1 J/(mol K)
Rotational constants (GHz): 1.459, 0.283, 0.271

C=CO[C@H](/C=C/c1ccc(N)cc1)COC, C13H17NO2:

Harmonic vibrations (cm^-1): 12, 38, 59, 63, 75, 85, 120, 159, 181, 212, 231, 239, 247, 283, 299, 339, 363, 389, 414, 456, 496, 506, 532, 614, 625, 653, 686, 708, 730, 812, 823, 827, 832, 855, 860, 886, 951, 970, 979, 987, 996, 1000, 1018, 1032, 1090, 1120, 1142, 1146, 1180, 1191, 1198, 1230, 1232, 1242, 1280, 1295, 1308, 1312, 1335, 1350, 1358, 1361, 1391, 1428, 1447, 1470, 1480, 1500, 1503, 1520, 1559, 1628, 1655, 1673, 1679, 1710, 2982, 2993, 3017, 3032, 3048, 3142, 3152, 3161, 3169, 3170, 3179, 3185, 3191, 3204, 3274, 3568, 3671
Zero-point energy: 728.5 kJ/mol
Entropy at 298.15 K (vibrations below 60 cm^-1 counted as 60): 548.8 J/(mol K)
Rotational constants (GHz): 1.092, 0.200, 0.180

C=CO[C@H](/C=C\c1ccc(N)cc1)COC, C13H17NO2:

Harmonic vibrations (cm^-1): 19, 24, 40, 59, 63, 87, 102, 128, 159, 202, 214, 239, 291, 298, 321, 387, 399, 408, 420, 461, 491, 504, 534, 579, 611, 641, 682, 704, 723, 763, 783, 831, 844, 851, 852, 866, 954, 959, 970, 976, 998, 1008, 1031, 1071, 1095, 1104, 1123, 1149, 1171, 1187, 1200, 1212, 1222, 1233, 1253, 1292, 1312, 1329, 1339, 1344, 1359, 1383, 1415, 1438, 1444, 1470, 1476, 1492, 1498, 1521, 1558, 1623, 1656, 1674, 1688, 1698, 3005, 3015, 3051, 3093, 3096, 3140, 3141, 3157, 3165, 3169, 3175, 3176, 3186, 3205, 3274, 3569, 3673
Zero-point energy: 728.5 kJ/mol
Entropy at 298.15 K (vibrations below 60 cm^-1 counted as 60): 551.5 J/(mol K)
Rotational constants (GHz): 0.807, 0.262, 0.233

CCn1c(C#Cc2nncn2C(F)(F)F)nnc1C(F)(F)F, C10H6F6N6:

Harmonic vibrations (cm^-1): 9, 23, 24, 34, 46, 65, 88, 94, 114, 140, 165, 181, 206, 229, 240, 307, 313, 360, 377, 388, 402, 433, 442, 460, 482, 526, 551, 571, 594, 620, 638, 664, 679, 714, 718, 752, 761, 773, 798, 820, 848, 967, 987, 1011, 1045, 1082, 1094, 1119, 1144, 1171, 1197, 1224, 1241, 1251, 1258, 1285, 1313, 1339, 1378, 1392, 1419, 1422, 1427, 1473, 1488, 1502, 1510, 1516, 1529, 1561, 1582, 2314, 3054, 3087, 3132, 3142, 3154, 3294
Zero-point energy: 459.1 kJ/mol
Entropy at 298.15 K (vibrations below 60 cm^-1 counted as 60): 607.4 J/(mol K)
Rotational constants (GHz): 0.682, 0.113, 0.102